Proton affinities (computed, gas phase, 298.15 K, ±2 kJ/mol)

**CC1NCCC2CCC21**

ion formed	atom	proton affinity (kJ/mol)
CC1[NH2+]CCC2CCC21	N	965.3

**C=CC(OC(=O)CC(=O)O)S(C)(=O)=O**

ion formed	atom	proton affinity (kJ/mol)
C=CC(OC(=O)CC(O)=[OH+])S(C)(=O)=O	O	852.9
C=CC(OC(=[OH+])CC(=O)O)S(C)(=O)=O	O	852.3
C=CC(OC(=O)CC(=O)O)S(C)(=O)=[OH+]	O	841.0

**c1ccc(C2OC2C2CC2)cc1**

ion formed	atom	proton affinity (kJ/mol)
c1ccc(C2[OH+]C2C2CC2)cc1	O	848.0

**N#CC1CC(=O)N(C(F)(F)F)C1**

ion formed	atom	proton affinity (kJ/mol)
N#CC1CC(=[OH+])N(C(F)(F)F)C1	O	805.3
[NH+]#CC1CC(=O)N(C(F)(F)F)C1	N	755.7

**CS(=O)(=O)CC(=O)OO[N+](=O)[O-]**

ion formed	atom	proton affinity (kJ/mol)
CS(=O)(=[OH+])CC(=O)OO[N+](=O)[O-]	O	785.2
CS(=O)(=O)CC(=[OH+])OO[N+](=O)[O-]	O	775.8

**O=C(CCO)OC(=O)Cc1ccco1**

ion formed	atom	proton affinity (kJ/mol)
O=C(Cc1ccco1)OC(=[OH+])CCO	O	865.8
O=C(CCO)OC(=[OH+])Cc1ccco1	O	853.6

**CC(=O)Nc1nc2ccc(C#N)cc2[nH]1**

ion formed	atom	proton affinity (kJ/mol)
CC(=O)Nc1[nH]c2cc(C#N)ccc2[nH+]1	N	917.1
CC(=[OH+])Nc1nc2ccc(C#N)cc2[nH]1	O	869.8